## Conformers (calculated, gas phase, atoms numbered as in the SMILES, hydrogens last, ±0.1 kcal/mol)

### C[Si](C)(C)[C@@H](O)COP(=O)(O)O

{"conformer": "1", "shape": "C1-Si2-C5-O6 -170°; Si2-C5-O6-H23 178°; Si2-C5-C7-O8 -65°; C5-C7-O8-P9 -79°; C7-O8-P9-O10 -26°; hydrogen bond O11-H···O6 2.01 Å", "relative_energy_kcal_per_mol": 0.00}
{"conformer": "2", "shape": "C1-Si2-C5-O6 -57°; Si2-C5-O6-H23 79°; Si2-C5-C7-O8 -179°; C5-C7-O8-P9 75°; C7-O8-P9-O10 26°; hydrogen bond O6-H···O10 2.27 Å; hydrogen bond O12-H···O6 2.01 Å", "relative_energy_kcal_per_mol": 0.06}
{"conformer": "3", "shape": "C1-Si2-C5-O6 171°; Si2-C5-O6-H23 45°; Si2-C5-C7-O8 -66°; C5-C7-O8-P9 -65°; C7-O8-P9-O10 89°; hydrogen bond O6-H···O10 2.03 Å; hydrogen bond O12-H···O6 2.18 Å", "relative_energy_kcal_per_mol": 1.12}
{"conformer": "4", "shape": "C1-Si2-C5-O6 50°; Si2-C5-O6-H23 45°; Si2-C5-C7-O8 -67°; C5-C7-O8-P9 -64°; C7-O8-P9-O10 89°; hydrogen bond O6-H···O10 2.03 Å; hydrogen bond O12-H···O6 2.15 Å", "relative_energy_kcal_per_mol": 1.16}
{"conformer": "5", "shape": "C1-Si2-C5-O6 63°; Si2-C5-O6-H23 70°; Si2-C5-C7-O8 -51°; C5-C7-O8-P9 -79°; C7-O8-P9-O10 61°; hydrogen bond O6-H···O10 1.91 Å", "relative_energy_kcal_per_mol": 1.85}

### N#CC[C@@H](CO)OP(=O)(O)O

{"conformer": "1", "shape": "C2-C3-C4-C5 -67°; C3-C4-C5-O6 -174°; C4-C5-O6-H17 -84°; C3-C4-O7-P8 -108°; C4-O7-P8-O9 -30°; hydrogen bond O6-H···O9 1.86 Å; hydrogen bond O11-H···N1 2.08 Å", "relative_energy_kcal_per_mol": 0.00}
{"conformer": "2", "shape": "C2-C3-C4-C5 -50°; C3-C4-C5-O6 83°; C4-C5-O6-H17 -64°; C3-C4-O7-P8 178°; C4-O7-P8-O9 -34°; hydrogen bond O11-H···O6 1.81 Å", "relative_energy_kcal_per_mol": 0.02}
{"conformer": "3", "shape": "C2-C3-C4-C5 179°; C3-C4-C5-O6 -166°; C4-C5-O6-H17 -69°; C3-C4-O7-P8 164°; C4-O7-P8-O9 68°; hydrogen bond O6-H···O9 1.89 Å", "relative_energy_kcal_per_mol": 0.39}
{"conformer": "4", "shape": "C2-C3-C4-C5 -175°; C3-C4-C5-O6 58°; C4-C5-O6-H17 62°; C3-C4-O7-P8 122°; C4-O7-P8-O9 -179°; hydrogen bond O10-H···N1 2.21 Å", "relative_energy_kcal_per_mol": 0.56}
{"conformer": "5", "shape": "C2-C3-C4-C5 65°; C3-C4-C5-O6 -177°; C4-C5-O6-H17 -81°; C3-C4-O7-P8 -95°; C4-O7-P8-O9 -60°; hydrogen bond O6-H···O9 1.94 Å", "relative_energy_kcal_per_mol": 0.98}

### N#Cc1ccc([C@@H](O)COP(=O)(O)O)cc1

{"conformer": "1", "shape": "C5-C6-C7-O8 157°; C6-C7-O8-H20 86°; C6-C7-C9-O10 178°; C7-C9-O10-P11 74°; C9-O10-P11-O12 22°; hydrogen bond O8-H···O12 2.06 Å; hydrogen bond O13-H···O8 2.14 Å", "relative_energy_kcal_per_mol": 0.00}
{"conformer": "2", "shape": "C5-C6-C7-O8 140°; C6-C7-O8-H20 -56°; C6-C7-C9-O10 175°; C7-C9-O10-P11 99°; C9-O10-P11-O12 37°; hydrogen bond O13-H···O8 1.88 Å", "relative_energy_kcal_per_mol": 1.42}
{"conformer": "3", "shape": "C5-C6-C7-O8 139°; C6-C7-O8-H20 -55°; C6-C7-C9-O10 -59°; C7-C9-O10-P11 -99°; C9-O10-P11-O12 -40°; hydrogen bond O14-H···O8 1.86 Å", "relative_energy_kcal_per_mol": 1.82}
{"conformer": "4", "shape": "C5-C6-C7-O8 162°; C6-C7-O8-H20 -160°; C6-C7-C9-O10 -175°; C7-C9-O10-P11 -40°; C9-O10-P11-O12 63°; hydrogen bond O8-H···O12 1.95 Å", "relative_energy_kcal_per_mol": 2.34}
{"conformer": "5", "shape": "C5-C6-C7-O8 146°; C6-C7-O8-H20 -65°; C6-C7-C9-O10 54°; C7-C9-O10-P11 76°; C9-O10-P11-O12 -58°", "relative_energy_kcal_per_mol": 3.45}

### NC(=O)[C@@H](O)COP(=O)(O)O

{"conformer": "1", "shape": "H12-N1-C2-O3 1°; N1-C2-C4-O5 23°; C2-C4-O5-H15 81°; C2-C4-C6-O7 -63°; C4-C6-O7-P8 128°; hydrogen bond O10-H···O3 1.80 Å", "relative_energy_kcal_per_mol": 0.00}
{"conformer": "2", "shape": "H12-N1-C2-O3 2°; N1-C2-C4-O5 138°; C2-C4-O5-H15 111°; C2-C4-C6-O7 -48°; C4-C6-O7-P8 -68°; hydrogen bond O5-H···O9 1.82 Å; hydrogen bond O11-H···O3 1.68 Å", "relative_energy_kcal_per_mol": 0.37}
{"conformer": "3", "shape": "H12-N1-C2-O3 -16°; N1-C2-C4-O5 152°; C2-C4-O5-H15 29°; C2-C4-C6-O7 -59°; C4-C6-O7-P8 94°; hydrogen bond O5-H···O3 2.12 Å; hydrogen bond O11-H···O3 1.88 Å", "relative_energy_kcal_per_mol": 1.14}
{"conformer": "4", "shape": "H12-N1-C2-O3 -9°; N1-C2-C4-O5 7°; C2-C4-O5-H15 161°; C2-C4-C6-O7 -69°; C4-C6-O7-P8 -77°; hydrogen bond O5-H···O9 2.00 Å", "relative_energy_kcal_per_mol": 1.77}
{"conformer": "5", "shape": "H12-N1-C2-O3 176°; N1-C2-C4-O5 173°; C2-C4-O5-H15 4°; C2-C4-C6-O7 134°; C4-C6-O7-P8 -88°; hydrogen bond N1-H···O9 1.93 Å; hydrogen bond O5-H···O3 1.94 Å", "relative_energy_kcal_per_mol": 2.47}

### O=C[C@@H](CO)OP(=O)(O)O

{"conformer": "1", "shape": "O1-C2-C3-C4 -124°; C2-C3-C4-O5 40°; C3-C4-O5-H15 67°; C2-C3-O6-P7 -63°; C3-O6-P7-O8 -36°; hydrogen bond O5-H···O8 1.79 Å; hydrogen bond O10-H···O1 1.87 Å", "relative_energy_kcal_per_mol": 0.00}
{"conformer": "2", "shape": "O1-C2-C3-C4 -105°; C2-C3-C4-O5 -176°; C3-C4-O5-H15 -80°; C2-C3-O6-P7 -90°; C3-O6-P7-O8 -61°; hydrogen bond O5-H···O8 1.91 Å; hydrogen bond O10-H···O1 1.83 Å", "relative_energy_kcal_per_mol": 1.70}
{"conformer": "3", "shape": "O1-C2-C3-C4 48°; C2-C3-C4-O5 176°; C3-C4-O5-H15 53°; C2-C3-O6-P7 161°; C3-O6-P7-O8 -26°; hydrogen bond O9-H···O5 2.02 Å", "relative_energy_kcal_per_mol": 2.61}
{"conformer": "4", "shape": "O1-C2-C3-C4 -126°; C2-C3-C4-O5 -61°; C3-C4-O5-H15 -178°; C2-C3-O6-P7 72°; C3-O6-P7-O8 26°; hydrogen bond O10-H···O1 1.93 Å", "relative_energy_kcal_per_mol": 4.31}
{"conformer": "5", "shape": "O1-C2-C3-C4 -128°; C2-C3-C4-O5 57°; C3-C4-O5-H15 62°; C2-C3-O6-P7 71°; C3-O6-P7-O8 141°; hydrogen bond O9-H···O1 1.86 Å", "relative_energy_kcal_per_mol": 4.73}